Bond dissociation enthalpies (calculated, gas phase, 298.15 K, some bonds left out, from a machine-learned potential, ±2 kJ/mol)

**CCNC(=O)O**

{"bond": "C-C", "radicals_formed": "methyl radical ([CH3]) + [CH2]NC(=O)O", "bond_dissociation_enthalpy_kj_per_mol": 353.2}
{"bond": "C-N", "radicals_formed": "ethyl radical ([CH2]C) + [NH]C(=O)O", "bond_dissociation_enthalpy_kj_per_mol": 405.5}
{"bond": "C-N", "radicals_formed": "CC[NH] + O=[C]O", "bond_dissociation_enthalpy_kj_per_mol": 425.2}
{"bond": "C-O", "radicals_formed": "CCN[C]=O + hydroxyl radical ([OH])", "bond_dissociation_enthalpy_kj_per_mol": 457.1}
{"bond": "C-H", "radicals_formed": "[CH2]CNC(=O)O + hydrogen atom ([H])", "bond_dissociation_enthalpy_kj_per_mol": 428.2}
{"bond": "C-H", "radicals_formed": "C[CH]NC(=O)O + hydrogen atom ([H])", "bond_dissociation_enthalpy_kj_per_mol": 392.2}
{"bond": "N-H", "radicals_formed": "CC[N]C(=O)O + hydrogen atom ([H])", "bond_dissociation_enthalpy_kj_per_mol": 452.9}
{"bond": "O-H", "radicals_formed": "CCNC([O])=O + hydrogen atom ([H])", "bond_dissociation_enthalpy_kj_per_mol": 460.6}

**CN(C)NC(=O)O**

{"bond": "C-N", "radicals_formed": "methyl radical ([CH3]) + C[N]NC(=O)O", "bond_dissociation_enthalpy_kj_per_mol": 273.4}
{"bond": "N-N", "radicals_formed": "C[N]C + [NH]C(=O)O", "bond_dissociation_enthalpy_kj_per_mol": 298.3}
{"bond": "C-N", "radicals_formed": "CN(C)[NH] + O=[C]O", "bond_dissociation_enthalpy_kj_per_mol": 335.3}
{"bond": "C-O", "radicals_formed": "CN(C)N[C]=O + hydroxyl radical ([OH])", "bond_dissociation_enthalpy_kj_per_mol": 449.4}
{"bond": "C-H", "radicals_formed": "[CH2]N(C)NC(=O)O + hydrogen atom ([H])", "bond_dissociation_enthalpy_kj_per_mol": 400.9}
{"bond": "N-H", "radicals_formed": "CN(C)[N]C(=O)O + hydrogen atom ([H])", "bond_dissociation_enthalpy_kj_per_mol": 352.9}
{"bond": "O-H", "radicals_formed": "CN(C)NC([O])=O + hydrogen atom ([H])", "bond_dissociation_enthalpy_kj_per_mol": 461.6}

**CNC(=O)O**

{"bond": "C-N", "radicals_formed": "methyl radical ([CH3]) + [NH]C(=O)O", "bond_dissociation_enthalpy_kj_per_mol": 400.9}
{"bond": "C-N", "radicals_formed": "C[NH] + O=[C]O", "bond_dissociation_enthalpy_kj_per_mol": 424.4}
{"bond": "C-O", "radicals_formed": "CN[C]=O + hydroxyl radical ([OH])", "bond_dissociation_enthalpy_kj_per_mol": 456.8}
{"bond": "C-H", "radicals_formed": "[CH2]NC(=O)O + hydrogen atom ([H])", "bond_dissociation_enthalpy_kj_per_mol": 394.8}
{"bond": "N-H", "radicals_formed": "C[N]C(=O)O + hydrogen atom ([H])", "bond_dissociation_enthalpy_kj_per_mol": 452.5}
{"bond": "O-H", "radicals_formed": "CNC([O])=O + hydrogen atom ([H])", "bond_dissociation_enthalpy_kj_per_mol": 460.7}

**COC(=O)N(F)C(=O)O**

{"bond": "C-O", "radicals_formed": "methyl radical ([CH3]) + [O]C(=O)N(F)C(=O)O", "bond_dissociation_enthalpy_kj_per_mol": 389.6}
{"bond": "C-O", "radicals_formed": "methoxy radical (C[O]) + O=[C]N(F)C(=O)O", "bond_dissociation_enthalpy_kj_per_mol": 416.6}
{"bond": "C-N", "radicals_formed": "CO[C]=O + O=C(O)[N]F", "bond_dissociation_enthalpy_kj_per_mol": 353.0}
{"bond": "F-N", "radicals_formed": "COC(=O)[N]C(=O)O + fluorine atom ([F])", "bond_dissociation_enthalpy_kj_per_mol": 294.7}
{"bond": "C-N", "radicals_formed": "COC(=O)[N]F + O=[C]O", "bond_dissociation_enthalpy_kj_per_mol": 345.2}
{"bond": "C-O", "radicals_formed": "COC(=O)N(F)[C]=O + hydroxyl radical ([OH])", "bond_dissociation_enthalpy_kj_per_mol": 450.9}
{"bond": "C-H", "radicals_formed": "[CH2]OC(=O)N(F)C(=O)O + hydrogen atom ([H])", "bond_dissociation_enthalpy_kj_per_mol": 423.8}
{"bond": "O-H", "radicals_formed": "COC(=O)N(F)C([O])=O + hydrogen atom ([H])", "bond_dissociation_enthalpy_kj_per_mol": 477.6}

**COC(=O)N(S)C(=O)O**

{"bond": "C-O", "radicals_formed": "methoxy radical (C[O]) + O=[C]N(S)C(=O)O", "bond_dissociation_enthalpy_kj_per_mol": 423.2}
{"bond": "C-N", "radicals_formed": "CO[C]=O + O=C(O)[N]S", "bond_dissociation_enthalpy_kj_per_mol": 331.4}
{"bond": "N-S", "radicals_formed": "COC(=O)[N]C(=O)O + sulfanyl radical ([SH])", "bond_dissociation_enthalpy_kj_per_mol": 308.9}
{"bond": "C-N", "radicals_formed": "COC(=O)[N]S + O=[C]O", "bond_dissociation_enthalpy_kj_per_mol": 326.4}
{"bond": "C-O", "radicals_formed": "COC(=O)N(S)[C]=O + hydroxyl radical ([OH])", "bond_dissociation_enthalpy_kj_per_mol": 460.8}
{"bond": "C-H", "radicals_formed": "[CH2]OC(=O)N(S)C(=O)O + hydrogen atom ([H])", "bond_dissociation_enthalpy_kj_per_mol": 422.4}
{"bond": "S-H", "radicals_formed": "COC(=O)N([S])C(=O)O + hydrogen atom ([H])", "bond_dissociation_enthalpy_kj_per_mol": 336.9}
{"bond": "O-H", "radicals_formed": "COC(=O)N(S)C([O])=O + hydrogen atom ([H])", "bond_dissociation_enthalpy_kj_per_mol": 478.4}

**CP(C)N(CO)C(=O)O**

{"bond": "C-P", "radicals_formed": "methyl radical ([CH3]) + C[P]N(CO)C(=O)O", "bond_dissociation_enthalpy_kj_per_mol": 307.1}
{"bond": "N-P", "radicals_formed": "C[P]C + O=C(O)[N]CO", "bond_dissociation_enthalpy_kj_per_mol": 355.3}
{"bond": "C-N", "radicals_formed": "CP(C)[N]C(=O)O + [CH2]O", "bond_dissociation_enthalpy_kj_per_mol": 325.1}
{"bond": "C-O", "radicals_formed": "[CH2]N(C(=O)O)P(C)C + hydroxyl radical ([OH])", "bond_dissociation_enthalpy_kj_per_mol": 391.7}
{"bond": "C-N", "radicals_formed": "CP(C)[N]CO + O=[C]O", "bond_dissociation_enthalpy_kj_per_mol": 382.4}
{"bond": "C-O", "radicals_formed": "CP(C)N([C]=O)CO + hydroxyl radical ([OH])", "bond_dissociation_enthalpy_kj_per_mol": 448.4}
{"bond": "C-H", "radicals_formed": "[CH2]P(C)N(CO)C(=O)O + hydrogen atom ([H])", "bond_dissociation_enthalpy_kj_per_mol": 411.7}
{"bond": "C-H", "radicals_formed": "CP(C)N([CH]O)C(=O)O + hydrogen atom ([H])", "bond_dissociation_enthalpy_kj_per_mol": 398.5}
{"bond": "O-H", "radicals_formed": "CP(C)N(C[O])C(=O)O + hydrogen atom ([H])", "bond_dissociation_enthalpy_kj_per_mol": 446.1}

**CS(=O)(=O)N(F)C(=O)O**

{"bond": "C-S", "radicals_formed": "methyl radical ([CH3]) + O=C(O)N(F)[S](=O)=O", "bond_dissociation_enthalpy_kj_per_mol": 327.9}
{"bond": "N-S", "radicals_formed": "C[S](=O)=O + O=C(O)[N]F", "bond_dissociation_enthalpy_kj_per_mol": 239.1}
{"bond": "F-N", "radicals_formed": "CS(=O)(=O)[N]C(=O)O + fluorine atom ([F])", "bond_dissociation_enthalpy_kj_per_mol": 274.6}
{"bond": "C-N", "radicals_formed": "CS(=O)(=O)[N]F + O=[C]O", "bond_dissociation_enthalpy_kj_per_mol": 335.6}
{"bond": "C-O", "radicals_formed": "CS(=O)(=O)N(F)[C]=O + hydroxyl radical ([OH])", "bond_dissociation_enthalpy_kj_per_mol": 445.3}
{"bond": "C-H", "radicals_formed": "[CH2]S(=O)(=O)N(F)C(=O)O + hydrogen atom ([H])", "bond_dissociation_enthalpy_kj_per_mol": 438.7}
{"bond": "O-H", "radicals_formed": "CS(=O)(=O)N(F)C([O])=O + hydrogen atom ([H])", "bond_dissociation_enthalpy_kj_per_mol": 472.6}

**CS(=O)(=O)NC(=O)O**

{"bond": "C-S", "radicals_formed": "methyl radical ([CH3]) + O=C(O)N[S](=O)=O", "bond_dissociation_enthalpy_kj_per_mol": 329.8}
{"bond": "N-S", "radicals_formed": "C[S](=O)=O + [NH]C(=O)O", "bond_dissociation_enthalpy_kj_per_mol": 331.8}
{"bond": "C-N", "radicals_formed": "CS([NH])(=O)=O + O=[C]O", "bond_dissociation_enthalpy_kj_per_mol": 406.2}
{"bond": "C-O", "radicals_formed": "CS(=O)(=O)N[C]=O + hydroxyl radical ([OH])", "bond_dissociation_enthalpy_kj_per_mol": 457.7}
{"bond": "C-H", "radicals_formed": "[CH2]S(=O)(=O)NC(=O)O + hydrogen atom ([H])", "bond_dissociation_enthalpy_kj_per_mol": 439.0}
{"bond": "N-H", "radicals_formed": "CS(=O)(=O)[N]C(=O)O + hydrogen atom ([H])", "bond_dissociation_enthalpy_kj_per_mol": 468.5}
{"bond": "O-H", "radicals_formed": "CS(=O)(=O)NC([O])=O + hydrogen atom ([H])", "bond_dissociation_enthalpy_kj_per_mol": 468.8}